Dissociation curves (calculated, gas phase, molecules kept rigid in the shapes that they have in contact, zero with the same shapes far apart, from a machine-learned potential, ±0.4 kJ/mol)

**Br (hydrogen bromide) and Clc1ccccc1 (chlorobenzene), Br···C**

{"distance_angstrom": 3.61, "energy_kj_per_mol": -8}
{"distance_angstrom": 3.81, "energy_kj_per_mol": -13}
{"distance_angstrom": 4.01, "energy_kj_per_mol": -14}
{"distance_angstrom": 4.21, "energy_kj_per_mol": -13}
{"distance_angstrom": 4.41, "energy_kj_per_mol": -12}
{"distance_angstrom": 4.71, "energy_kj_per_mol": -9}
{"distance_angstrom": 5.01, "energy_kj_per_mol": -7}
{"distance_angstrom": 5.51, "energy_kj_per_mol": -4}
{"distance_angstrom": 6.01, "energy_kj_per_mol": -3}
{"distance_angstrom": 7.01, "energy_kj_per_mol": -1}
{"distance_angstrom": 8.01, "energy_kj_per_mol": -1}
{"distance_angstrom": 10.01, "energy_kj_per_mol": 0}

**CS (methanethiol) and CS(C)(=O)=O (dimethyl sulfone), S···S**

{"distance_angstrom": 3.53, "energy_kj_per_mol": -12}
{"distance_angstrom": 3.73, "energy_kj_per_mol": -21}
{"distance_angstrom": 3.93, "energy_kj_per_mol": -23}
{"distance_angstrom": 4.13, "energy_kj_per_mol": -22}
{"distance_angstrom": 4.33, "energy_kj_per_mol": -20}
{"distance_angstrom": 4.63, "energy_kj_per_mol": -15}
{"distance_angstrom": 4.93, "energy_kj_per_mol": -12}
{"distance_angstrom": 5.43, "energy_kj_per_mol": -7}
{"distance_angstrom": 5.93, "energy_kj_per_mol": -5}
{"distance_angstrom": 6.93, "energy_kj_per_mol": -2}
{"distance_angstrom": 7.93, "energy_kj_per_mol": -1}
{"distance_angstrom": 9.93, "energy_kj_per_mol": -1}

**CC/C(O)=C/Br and S (hydrogen sulfide), C···S**

{"distance_angstrom": 3.00, "energy_kj_per_mol": -5}
{"distance_angstrom": 3.20, "energy_kj_per_mol": -12}
{"distance_angstrom": 3.40, "energy_kj_per_mol": -13}
{"distance_angstrom": 3.60, "energy_kj_per_mol": -12}
{"distance_angstrom": 3.80, "energy_kj_per_mol": -11}
{"distance_angstrom": 4.10, "energy_kj_per_mol": -8}
{"distance_angstrom": 4.40, "energy_kj_per_mol": -6}
{"distance_angstrom": 4.90, "energy_kj_per_mol": -3}
{"distance_angstrom": 5.40, "energy_kj_per_mol": -2}
{"distance_angstrom": 6.40, "energy_kj_per_mol": -1}
{"distance_angstrom": 7.40, "energy_kj_per_mol": 0}
{"distance_angstrom": 9.40, "energy_kj_per_mol": 0}

**O=COCCBr and S (hydrogen sulfide), Br···S**

{"distance_angstrom": 3.85, "energy_kj_per_mol": -11}
{"distance_angstrom": 4.05, "energy_kj_per_mol": -14}
{"distance_angstrom": 4.25, "energy_kj_per_mol": -15}
{"distance_angstrom": 4.45, "energy_kj_per_mol": -14}
{"distance_angstrom": 4.65, "energy_kj_per_mol": -13}
{"distance_angstrom": 4.95, "energy_kj_per_mol": -11}
{"distance_angstrom": 5.25, "energy_kj_per_mol": -9}
{"distance_angstrom": 5.75, "energy_kj_per_mol": -6}
{"distance_angstrom": 6.25, "energy_kj_per_mol": -4}
{"distance_angstrom": 7.25, "energy_kj_per_mol": -2}
{"distance_angstrom": 8.25, "energy_kj_per_mol": -1}
{"distance_angstrom": 10.25, "energy_kj_per_mol": 0}

**C=CC/C=C/Cl and CN (methylamine), Cl···N**

{"distance_angstrom": 3.11, "energy_kj_per_mol": -9}
{"distance_angstrom": 3.31, "energy_kj_per_mol": -16}
{"distance_angstrom": 3.51, "energy_kj_per_mol": -17}
{"distance_angstrom": 3.71, "energy_kj_per_mol": -17}
{"distance_angstrom": 3.91, "energy_kj_per_mol": -15}
{"distance_angstrom": 4.21, "energy_kj_per_mol": -11}
{"distance_angstrom": 4.51, "energy_kj_per_mol": -9}
{"distance_angstrom": 5.01, "energy_kj_per_mol": -5}
{"distance_angstrom": 5.51, "energy_kj_per_mol": -3}
{"distance_angstrom": 6.51, "energy_kj_per_mol": -1}
{"distance_angstrom": 7.51, "energy_kj_per_mol": -1}
{"distance_angstrom": 9.51, "energy_kj_per_mol": 0}

**C[C@@H](Br)[S@@](C)=O and ClC(Cl)Cl (chloroform), S···Cl**

{"distance_angstrom": 3.20, "energy_kj_per_mol": -10}
{"distance_angstrom": 3.40, "energy_kj_per_mol": -15}
{"distance_angstrom": 3.60, "energy_kj_per_mol": -17}
{"distance_angstrom": 3.80, "energy_kj_per_mol": -16}
{"distance_angstrom": 4.00, "energy_kj_per_mol": -14}
{"distance_angstrom": 4.30, "energy_kj_per_mol": -11}
{"distance_angstrom": 4.60, "energy_kj_per_mol": -8}
{"distance_angstrom": 5.10, "energy_kj_per_mol": -5}
{"distance_angstrom": 5.60, "energy_kj_per_mol": -3}
{"distance_angstrom": 6.60, "energy_kj_per_mol": -1}
{"distance_angstrom": 7.60, "energy_kj_per_mol": -1}
{"distance_angstrom": 9.60, "energy_kj_per_mol": 0}